## Calculated electron affinities of radicals (isolated molecules, 298.15 K, machine-learned potential, ±1.7 kJ/mol)

radical,anion,electron affinity (kJ/mol)
[N-]=[N+]=C[CH]C(=O)O,[N-]=[N+]=C[CH-]C(=O)O,145.7
[N-]=[N+]=CCC[O],[N-]=[N+]=CCC[O-],216.1
[N-]=[N+]=CC[NH],[N-]=[N+]=CC[NH-],119.7
[N-]=[N+]=CC[O],[N-]=[N+]=CC[O-],213.0